Conformers of CC(C)c1cnc(C(C)(C)C)cn1 (computed, gas phase, atoms numbered as in the SMILES, hydrogens last, ±0.4 kJ/mol)

conformer	shape	ΔE (kJ/mol)
1	C1-C2-C4-C5 119°; N6-C7-C8-C9 180°	0.00
2	C1-C2-C4-C5 119°; N6-C7-C8-C9 0°	3.35
3	C1-C2-C4-C5 62°; N6-C7-C8-C9 0°	8.06